# Electron affinities of radicals (computed, gas phase, 298.15 K, ±0.019 eV)

radical	anion	electron affinity (eV)
FC1=CC(Cl)=N[N]1	Fc1cc(Cl)n[n-]1	3.415
CC(=N[O])c1ccc(C(F)(F)F)cc1	CC(=N[O-])c1ccc(C(F)(F)F)cc1	2.262
[S]c1cc(Br)[nH]n1	[S-]c1cc(Br)[nH]n1	2.436
SC1=N[N]C(Br)=C1	Sc1cc(Br)[n-]n1	3.186